Calculated electron affinities of radicals (isolated molecules, 298.15 K, ±0.6 kcal/mol):

radical                            anion                               electron affinity (kcal/mol)
C[C]1CC(CO)OC1=O                   C[C-]1CC(CO)OC1=O                   39.9
CC(=O)O[C]1CC(c2ccccc2)CCC1=O      CC(=O)O[C-]1CC(c2ccccc2)CCC1=O      43.4
CC(=O)OC1CC(c2ccccc2)C[CH]C1=O     CC(=O)OC1CC(c2ccccc2)C[CH-]C1=O     47.5
[CH2]C(=O)OC1CC(c2ccccc2)CCC1=O    [CH2-]C(=O)OC1CC(c2ccccc2)CCC1=O    49.1
[CH2]C(=O)Nc1cccc(S(=O)(=O)NCF)c1  [CH2-]C(=O)Nc1cccc(S(=O)(=O)NCF)c1  52.3
FCC=CC[S]                          FCC=CC[S-]                          53.8
CC1CC(C[O])OC1=O                   CC1CC(C[O-])OC1=O                   58.3
CC(=O)[N]c1cccc(S(=O)(=O)NCF)c1    CC(=O)[N-]c1cccc(S(=O)(=O)NCF)c1    75.4
CC(=O)Nc1cccc(S(=O)(=O)[N]CF)c1    CC(=O)Nc1cccc(S(=O)(=O)[N-]CF)c1    86.7